**Conformers, calculated (isolated molecules, atoms numbered as in the SMILES, hydrogens last, from a machine-learned potential, ±0.1 kcal/mol)**

CC(=O)[C@@H]1CCN[C@@H]1/C=N\[C@H]1CC[C@H]1S(N)(=O)=O

conformer,shape,relative energy (kcal/mol)
1,C1-C2-C4-C5 -53°; N7-C8-C9-N10 80°; C9-N10-C11-C12 135°; C13-C14-S15-N16 44°; C14-S15-N16-H36 -82°; hydrogen bond N7-H···O18 2.15 Å; hydrogen bond N16-H···N10 2.12 Å,0.00
2,C1-C2-C4-C5 52°; N7-C8-C9-N10 46°; C9-N10-C11-C12 160°; C13-C14-S15-N16 54°; C14-S15-N16-H36 -154°; hydrogen bond N7-H···O17 2.13 Å; hydrogen bond N16-H···N10 2.26 Å,0.06
3,C1-C2-C4-C5 -46°; N7-C8-C9-N10 123°; C9-N10-C11-C12 152°; C13-C14-S15-N16 43°; C14-S15-N16-H36 -81°; hydrogen bond N7-H···O18 2.29 Å; hydrogen bond N16-H···N10 2.16 Å,0.50
4,C1-C2-C4-C5 50°; N7-C8-C9-N10 170°; C9-N10-C11-C12 147°; C13-C14-S15-N16 38°; C14-S15-N16-H36 77°,0.78

CC(=O)[C@@H]1CCN[C@@H]2CCCCC[C@@H]21

conformer,shape,relative energy (kcal/mol)
1,C1-C2-C4-C5 -179°; C2 on C4 equatorial; C9 on C8 equatorial; C13 on C14 axial,0.00
2,C1-C2-C4-C5 178°; C2 on C4 equatorial; C9 on C8 equatorial; C13 on C14 axial,0.26
3,C1-C2-C4-C5 -40°; C2 on C4 equatorial; C9 on C8 equatorial; C13 on C14 axial,0.96
4,C1-C2-C4-C5 180°; C2 on C4 equatorial; C9 on C8 equatorial; C13 on C14 axial,2.10
5,C1-C2-C4-C5 -36°; C2 on C4 equatorial; C9 on C8 equatorial; C13 on C14 axial,3.36

CC(=O)[C@@H]1CCN[C@@H]2CCCCC[C@H]21

conformer,shape,relative energy (kcal/mol)
1,C1-C2-C4-C5 78°; C2 on C4 equatorial; C9 on C8 equatorial; C13 on C14 equatorial,0.00
2,C1-C2-C4-C5 -97°; C2 on C4 equatorial; C9 on C8 equatorial; C13 on C14 equatorial,0.02
3,C1-C2-C4-C5 -95°; C2 on C4 equatorial; C9 on C8 equatorial; C13 on C14 equatorial,0.53
4,C1-C2-C4-C5 74°; C2 on C4 equatorial; C9 on C8 equatorial; C13 on C14 equatorial,0.91
5,C1-C2-C4-C5 -92°; C2 on C4 equatorial; C9 on C8 equatorial; C13 on C14 equatorial,1.57

CC(=O)[C@@H]1CCN[C@H]2CCCCC[C@@H]21

conformer,shape,relative energy (kcal/mol)
1,C1-C2-C4-C5 -86°; C2 on C4 axial; C9 on C8 equatorial; C13 on C14 equatorial,0.00
2,C1-C2-C4-C5 -120°; C2 on C4 axial; C9 on C8 equatorial; C13 on C14 equatorial,0.41
3,C1-C2-C4-C5 -88°; C2 on C4 axial; C9 on C8 equatorial; C13 on C14 equatorial,0.53
4,C1-C2-C4-C5 -89°; C2 on C4 axial; C9 on C8 equatorial; C13 on C14 equatorial,1.15
5,C1-C2-C4-C5 52°; C2 on C4 axial; C9 on C8 equatorial; C13 on C14 equatorial,4.06